Computed proton affinities (gas phase, 298.15 K, from a machine-learned potential, ±0.5 kcal/mol)

CCc1cc(S(C)(=O)=O)ccn1

ion formed	atom	proton affinity (kcal/mol)
CCc1cc(S(C)(=O)=O)cc[nH+]1	N	219.6
CCc1cc(S(C)(=O)=[OH+])ccn1	O	193.1

CCc1ccc(CN)nn1

ion formed	atom	proton affinity (kcal/mol)
CCc1ccc(CN)[nH+]n1	N	235.0
CCc1ccc(CN)n[nH+]1	N	230.4
CCc1ccc(C[NH3+])nn1	N	226.3

CS(=O)(=O)c1cc(O)ccn1

ion formed	atom	proton affinity (kcal/mol)
CS(=O)(=O)c1cc(O)cc[nH+]1	N	218.2
CS(=O)(=[OH+])c1cc(O)ccn1	O	202.0
CS(=O)(=O)c1cc([OH2+])ccn1	O	161.4